Computed positions (Å), displacements from the relaxed shape (Å), forces (kcal/mol/Å, ±0.2) and work on the way back, half of force times distance (kcal/mol), a distorted molecule. Atoms in the order of the SMILES, hydrogens last

**O[C@@H](/C=C\Cc1ccccc1)C1CC1**

atom	x (Å)	y (Å)	z (Å)	dx (Å)	dy (Å)	dz (Å)	Fx (kcal/mol/Å)	Fy (kcal/mol/Å)	Fz (kcal/mol/Å)	work (kcal/mol)
O1	-1.219	0.996	-2.747	-0.144	0.017	-0.030	83.6	-4.9	38.3	6.6
C2	-1.188	1.247	-1.346	-0.079	0.005	-0.032	45.7	26.9	32.2	2.3
C3	0.362	1.531	-0.949	0.064	-0.019	-0.041	-10.0	6.0	-8.3	0.2
C4	1.088	1.085	0.126	0.112	0.062	0.014	-48.9	-38.4	-22.7	4.1
C5	0.464	-0.099	1.068	-0.042	-0.068	-0.003	70.7	63.9	-37.4	3.6
C6	1.301	-1.303	0.993	-0.046	-0.019	0.009	-10.8	6.3	-61.0	0.1
C7	1.932	-1.710	2.106	-0.070	0.080	0.002	95.4	-104.9	-104.4	7.6
C8	2.952	-2.747	1.915	0.190	0.206	-0.104	-59.4	-58.2	115.1	17.6
C9	2.871	-3.662	0.864	-0.005	-0.040	0.057	42.7	56.2	61.6	-0.5
C10	2.369	-3.083	-0.196	0.139	0.038	0.123	-88.9	-11.8	-229.3	20.5
C11	1.514	-1.971	-0.285	0.041	-0.012	-0.054	12.0	15.0	67.9	1.7
C12	-2.064	2.521	-0.982	-0.031	0.132	0.024	-21.4	-235.1	25.5	14.9
C13	-3.537	2.102	-0.947	-0.022	-0.022	0.026	19.4	74.9	-21.0	1.3
C14	-2.806	2.453	0.259	-0.043	0.050	-0.042	5.6	-46.0	24.0	1.8
H15	-2.071	1.035	-3.049	-0.090	0.011	-0.016	-76.7	5.1	-21.1	-3.6
H16	-1.485	0.366	-0.734	-0.006	0.009	0.052	-6.7	11.9	-13.4	0.3
H17	0.835	2.231	-1.681	0.053	-0.064	-0.150	-8.1	-11.3	16.7	1.1
H18	2.163	1.361	0.266	0.168	-0.001	-0.003	-27.8	-6.9	-0.6	2.3
H19	0.533	0.344	2.012	-0.025	-0.014	-0.078	-3.5	6.0	41.0	1.6
H20	-0.507	-0.352	0.874	0.032	-0.070	-0.012	-59.2	-0.8	-19.5	0.8
H21	1.979	-1.284	2.980	0.065	-0.012	-0.070	-10.2	60.9	103.8	4.3
H22	3.248	-3.283	2.941	-0.016	0.050	0.043	3.0	38.0	-48.2	0.1
H23	3.478	-4.490	0.823	0.012	0.035	0.085	23.2	-43.2	0.0	0.6
H24	2.356	-3.679	-1.423	0.039	-0.045	-0.157	10.2	33.7	89.7	7.6
H25	1.041	-1.540	-1.182	0.060	0.025	-0.072	12.5	-14.1	9.8	0.2
H26	-1.646	3.293	-1.336	0.070	-0.050	0.069	49.2	141.5	-60.0	3.9
H27	-4.135	2.813	-1.404	0.044	-0.074	-0.056	-31.9	32.9	-9.6	1.7
H28	-3.888	1.170	-1.173	-0.043	0.063	-0.034	-2.0	-59.4	-4.6	1.7
H29	-2.852	3.358	0.707	0.066	0.004	-0.080	-23.1	59.9	32.1	1.9
H30	-2.723	1.639	0.955	-0.128	0.067	-0.016	15.4	-4.2	3.5	1.2

Sum of the work: 107.4 kcal/mol. Energy above the relaxed shape: 112.3 kcal/mol